Calculated positions (Å) and forces (eV/Å, ±0.009), a distorted molecule. Atoms in the order of the SMILES, hydrogens last

C=C[C@@H](CC#N)OC(=O)CC

Energy above the relaxed shape: 2.593 eV

atom x y z Fx Fy Fz
C1 -3.030 1.282 1.088 -3.767 -1.200 2.465
C2 -2.209 1.177 0.082 1.684 -4.158 3.232
C3 -1.345 -0.050 0.118 3.238 3.595 -5.663
C4 -1.452 -0.838 -1.230 -0.089 -1.820 1.358
C5 -1.222 -0.180 -2.491 -1.205 -3.064 7.255
N6 -1.156 0.403 -3.417 0.765 4.260 -7.261
O7 0.188 0.497 0.057 -3.477 0.769 -0.401
C8 1.113 -0.374 0.410 -0.174 3.522 -0.072
O9 0.834 -1.462 0.716 0.047 -4.196 1.103
C10 2.424 0.360 0.385 -2.623 0.127 -2.180
C11 3.502 -0.522 0.679 1.624 -4.175 2.017
H12 -3.851 1.987 0.980 0.286 0.304 0.461
H13 -3.290 0.454 1.921 1.335 1.996 -1.954
H14 -2.211 1.812 -0.685 0.296 2.303 -2.940
H15 -1.337 -0.645 0.931 -0.529 -1.876 2.578
H16 -0.656 -1.594 -1.196 -0.486 -0.230 0.292
H17 -2.446 -1.356 -1.248 0.853 0.372 -0.115
H18 2.328 1.226 0.997 0.063 0.506 0.734
H19 2.362 0.755 -0.644 0.773 -0.023 0.196
H20 3.358 -0.916 1.856 0.575 0.562 -3.367
H21 3.695 -1.394 -0.109 -0.946 1.563 1.988
H22 4.397 0.009 0.642 1.756 0.863 0.273

Bond to hydrogen, length, relaxed length, force on H away from its neighbour:
C1–H12 1.088 1.080 -0.065
C1–H13 1.203 1.082 -3.015
C2–H14 0.996 1.084 3.733
C3–H15 1.008 1.089 3.184
C4–H16 1.098 1.088 -0.185
C4–H17 1.121 1.089 -0.926
C10–H18 1.065 1.090 0.828
C10–H19 1.104 1.091 -0.234
C11–H20 1.250 1.088 -3.415
C11–H21 1.191 1.087 -2.613
C11–H22 1.041 1.088 1.940